Enthalpies of homolysis of O=C1CCC1CF, computed (isolated molecules, 298.15 K, machine-learned potential, ±0.019 eV)

bond	radicals formed	enthalpy of homolysis (eV)
C-C	O=C1[CH]CC1 + [CH2]F	3.689
C-H	O=C1CC[C]1CF + hydrogen atom ([H])	4.005
C-H	O=C1[CH]CC1CF + hydrogen atom ([H])	4.057
C-H	O=C1CCC1[CH]F + hydrogen atom ([H])	4.283
C-H	O=C1C[CH]C1CF + hydrogen atom ([H])	4.402
C-F	[CH2]C1CCC1=O + fluorine atom ([F])	4.830